**Enthalpies of isomers, calculated (isolated molecules, 298.15 K)**

C13H10N2 (±3 kJ/mol):

isomer,enthalpy above the lowest of these (kJ/mol)
N#Cc1ccc(Cc2ccccc2)nc1,0.0
N#Cc1ccnc(Cc2ccccc2)c1,3.4
N#Cc1ccncc1Cc1ccccc1,7.1
C#Cc1cccnc1-c1ccc(N)cc1,125.6
C(=Cc1ccncc1)=Cc1ccncc1,143.2
C#Cc1ccnc(Cc2ccccc2)n1,148.4

C11H13N3OS (±1.1 kJ/mol):

isomer,enthalpy above the lowest of these (kJ/mol)
CC[C@@H]1Cc2nc([C@H](O)C#N)c(N)cc2S1,0.0
CC[C@@H]1Cc2nc([C@@H](O)C#N)c(N)cc2S1,0.3

C7H7F (±1.5 kJ/mol):

isomer,enthalpy above the lowest of these (kJ/mol)
C#CC1=CCC[C@@H]1F,0.0
C#C/C=C/C(=C)CF,68.1

C9H11NO (±0.9 kJ/mol):

isomer,enthalpy above the lowest of these (kJ/mol)
C=C[C@@H](C#CC)N/C=C\C=O,0.0
C=C[C@@H](C#CC)N/C=C/C=O,10.7

C15H17N5O2Si (±1.4 kJ/mol):

isomer,enthalpy above the lowest of these (kJ/mol)
C[Si](C)(C/C=N\O)c1cc(/C=N/O)cc2c(C#N)ncc(N)c12,0.0
C[Si](C)(C/C=N/O)c1cc(/C=N/O)cc2c(C#N)ncc(N)c12,4.9
C[Si](C)(C/C=N\O)c1cc(/C=N\O)cc2c(C#N)ncc(N)c12,12.3
C[Si](C)(C/C=N/O)c1cc(/C=N\O)cc2c(C#N)ncc(N)c12,17.3

C8H16N2S (±0.9 kJ/mol):

isomer,enthalpy above the lowest of these (kJ/mol)
C1NC[C@@H]2CCSCC[C@H]2N1,0.0
C1NC[C@@H]2CCSCC[C@@H]2N1,4.2